Calculated vibrations (gas phase, harmonic)

**C=C[C@H]1CCC[C@H]([N+](=O)[O-])N1, C7H12N2O2**

Vibrational wavenumbers, cm⁻¹: 31, 71, 96, 129, 223, 276, 310, 337, 363, 417, 449, 509, 527, 563, 586, 676, 756, 795, 830, 854, 880, 909, 948, 953, 972, 1018, 1021, 1080, 1094, 1121, 1164, 1201, 1232, 1238, 1296, 1314, 1328, 1330, 1355, 1372, 1387, 1394, 1400, 1413, 1468, 1479, 1491, 1506, 1521, 1603, 1696, 2992, 3031, 3037, 3065, 3093, 3096, 3098, 3141, 3144, 3155, 3239, 3557
Zero-point energy: 122.4 kcal/mol
Entropy at 298.15 K (vibrations below 60 cm^-1 counted as 60): 418.3 J/(mol K)
Rotational constants (GHz): 1.785, 0.852, 0.674

**C=C[C@H]1CCC[C@@H]([N+](=O)[O-])N1, C7H12N2O2**

Vibrational wavenumbers, cm⁻¹: 32, 70, 121, 128, 195, 265, 300, 331, 343, 406, 460, 487, 505, 560, 640, 694, 781, 834, 868, 874, 915, 924, 948, 964, 989, 1018, 1022, 1076, 1117, 1156, 1163, 1195, 1201, 1249, 1293, 1312, 1322, 1330, 1341, 1370, 1383, 1386, 1407, 1413, 1465, 1478, 1489, 1495, 1504, 1612, 1697, 2936, 2960, 3026, 3041, 3069, 3094, 3100, 3132, 3144, 3159, 3238, 3528
Zero-point energy: 122.3 kcal/mol
Entropy at 298.15 K (vibrations below 60 cm^-1 counted as 60): 419.2 J/(mol K)
Rotational constants (GHz): 1.851, 0.742, 0.556

**CC(C)(C)NN[C@]12CCCCCC[C@H]1CCN(C=O)C[C@H]2S, C17H33N3OS**

Vibrational wavenumbers, cm⁻¹: 32, 41, 59, 73, 80, 100, 114, 130, 141, 164, 173, 195, 206, 220, 230, 242, 244, 264, 274, 278, 290, 320, 328, 331, 344, 346, 356, 368, 389, 404, 421, 450, 458, 469, 481, 497, 532, 551, 590, 655, 682, 737, 762, 774, 780, 790, 814, 844, 856, 873, 882, 897, 903, 928, 932, 938, 943, 949, 958, 974, 986, 1003, 1017, 1027, 1030, 1047, 1055, 1064, 1087, 1100, 1103, 1106, 1128, 1136, 1143, 1150, 1177, 1202, 1212, 1235, 1238, 1254, 1258, 1267, 1277, 1280, 1295, 1301, 1305, 1320, 1332, 1337, 1353, 1362, 1375, 1378, 1384, 1392, 1394, 1397, 1398, 1400, 1402, 1408, 1418, 1420, 1435, 1471, 1474, 1478, 1480, 1484, 1491, 1491, 1493, 1496, 1499, 1502, 1503, 1506, 1511, 1517, 1528, 1530, 1542, 1748, 2704, 2973, 3002, 3007, 3015, 3017, 3023, 3023, 3028, 3029, 3035, 3038, 3043, 3053, 3058, 3063, 3069, 3071, 3082, 3084, 3093, 3095, 3098, 3103, 3112, 3115, 3116, 3124, 3129, 3130, 3138, 3396, 3428
Zero-point energy: 311.2 kcal/mol
Entropy at 298.15 K (vibrations below 60 cm^-1 counted as 60): 655.7 J/(mol K)
Rotational constants (GHz): 0.337, 0.217, 0.185

**CC(C)(C)NN[C@]12CCCCCC[C@H]1CCN(C=O)C[C@@H]2S, C17H33N3OS**

Vibrational wavenumbers, cm⁻¹: 37, 41, 60, 69, 83, 101, 106, 140, 154, 184, 189, 205, 217, 226, 231, 237, 249, 266, 273, 280, 291, 293, 305, 316, 336, 342, 348, 358, 376, 392, 408, 440, 454, 471, 476, 510, 538, 545, 607, 639, 670, 710, 741, 764, 777, 825, 830, 843, 857, 866, 898, 904, 913, 922, 931, 943, 957, 959, 960, 975, 1001, 1014, 1030, 1036, 1046, 1054, 1059, 1075, 1076, 1084, 1102, 1119, 1122, 1133, 1156, 1160, 1184, 1195, 1225, 1234, 1253, 1257, 1266, 1270, 1278, 1289, 1298, 1304, 1311, 1315, 1326, 1344, 1354, 1366, 1369, 1385, 1385, 1392, 1394, 1396, 1398, 1399, 1401, 1407, 1419, 1421, 1438, 1455, 1477, 1479, 1480, 1487, 1488, 1490, 1492, 1495, 1498, 1503, 1504, 1507, 1511, 1517, 1519, 1532, 1550, 1740, 2683, 2984, 2990, 3008, 3014, 3018, 3024, 3030, 3031, 3037, 3038, 3040, 3044, 3051, 3060, 3062, 3064, 3070, 3071, 3077, 3084, 3089, 3096, 3101, 3106, 3110, 3116, 3124, 3125, 3130, 3132, 3384, 3407
Zero-point energy: 311.2 kcal/mol
Entropy at 298.15 K (vibrations below 60 cm^-1 counted as 60): 655.9 J/(mol K)
Rotational constants (GHz): 0.320, 0.218, 0.152

**CC(C)(C)NN[C@]12CCCCCC[C@@H]1CCN(C=O)C[C@H]2S, C17H33N3OS**

Vibrational wavenumbers, cm⁻¹: 30, 42, 55, 70, 83, 94, 100, 113, 143, 176, 184, 190, 218, 235, 247, 272, 272, 277, 287, 289, 304, 316, 322, 337, 346, 354, 359, 379, 391, 408, 428, 438, 455, 469, 493, 519, 531, 570, 575, 604, 647, 724, 756, 779, 787, 790, 814, 824, 852, 883, 898, 904, 916, 929, 936, 943, 954, 958, 966, 974, 994, 997, 1006, 1027, 1039, 1050, 1061, 1065, 1069, 1082, 1100, 1108, 1123, 1136, 1146, 1165, 1179, 1187, 1194, 1217, 1238, 1256, 1259, 1265, 1276, 1289, 1297, 1301, 1312, 1316, 1322, 1335, 1355, 1358, 1372, 1385, 1390, 1391, 1394, 1396, 1399, 1400, 1408, 1410, 1413, 1421, 1422, 1466, 1474, 1478, 1483, 1485, 1487, 1491, 1492, 1492, 1494, 1499, 1503, 1505, 1508, 1517, 1528, 1544, 1551, 1732, 2689, 2990, 3009, 3015, 3019, 3022, 3024, 3028, 3030, 3032, 3035, 3039, 3046, 3050, 3053, 3056, 3067, 3068, 3074, 3085, 3097, 3099, 3105, 3109, 3111, 3112, 3114, 3124, 3136, 3142, 3160, 3393, 3434
Zero-point energy: 311.4 kcal/mol
Entropy at 298.15 K (vibrations below 60 cm^-1 counted as 60): 653.3 J/(mol K)
Rotational constants (GHz): 0.266, 0.243, 0.185

**CC(C)(C)NN[C@]12CCCCCC[C@@H]1CCN(C=O)C[C@@H]2S, C17H33N3OS**

Vibrational wavenumbers, cm⁻¹: 40, 45, 51, 68, 77, 99, 112, 132, 162, 180, 199, 202, 214, 223, 227, 250, 253, 269, 272, 284, 285, 299, 307, 310, 330, 352, 360, 374, 378, 405, 428, 442, 457, 462, 466, 499, 527, 538, 582, 627, 671, 730, 739, 758, 774, 796, 802, 834, 854, 883, 902, 909, 921, 924, 930, 936, 942, 952, 958, 975, 986, 1012, 1026, 1034, 1043, 1052, 1058, 1068, 1068, 1083, 1099, 1102, 1123, 1132, 1141, 1150, 1178, 1206, 1214, 1227, 1240, 1254, 1257, 1266, 1274, 1279, 1290, 1300, 1303, 1325, 1328, 1334, 1350, 1361, 1375, 1380, 1381, 1386, 1393, 1393, 1395, 1398, 1404, 1406, 1418, 1421, 1426, 1460, 1478, 1483, 1487, 1489, 1491, 1492, 1493, 1495, 1502, 1504, 1511, 1514, 1517, 1519, 1526, 1530, 1554, 1733, 2706, 2983, 3011, 3018, 3018, 3022, 3024, 3029, 3030, 3036, 3038, 3054, 3055, 3059, 3060, 3064, 3071, 3072, 3073, 3080, 3081, 3095, 3099, 3104, 3106, 3112, 3114, 3122, 3127, 3139, 3149, 3412, 3445
Zero-point energy: 311.2 kcal/mol
Entropy at 298.15 K (vibrations below 60 cm^-1 counted as 60): 655.3 J/(mol K)
Rotational constants (GHz): 0.288, 0.230, 0.186